# Enthalpies of isomers, calculated (isolated molecules, 298.15 K)

## C12H11F3N4O2 (±0.9 kcal/mol)

isomer: relative enthalpy (kcal/mol)
OC[C@H](OC(F)(F)F)[C@H](c1cccnc1)c1cnncn1: 18.0
CCc1ccc(/C(N)=C/c2ncnnc2OC(F)(F)F)o1: 15.7
FC(F)(F)OCOc1nccc2nnc3c(c12)CCCN3: 0.0
Cn1ccnc1/C(=N\O)[C@](O)(c1cccnc1)C(F)(F)F: 25.4

## C15H17ClN4O3 (±0.3 kcal/mol)

CCOC(=O)c1nocc1[C@](C)(CC)[C@@H](Cl)C#Cn1cncn1: 0.0
CCOC(=O)c1nocc1[C@](C)(CC)[C@H](Cl)C#Cn1cncn1: 1.4